## Acidities (computed, gas phase, 298.15 K, ±0.02 eV)

### O=C(O)C1(Cl)CCCCC1

ion formed: atom; deprotonation enthalpy (eV)
- O=C([O-])C1(Cl)CCCCC1: O; 14.538

### CSCC(C)(C)NC(C)=O

- CSCC(C)(C)[N-]C(C)=O: N; 15.374
- [CH2-]C(=O)NC(C)(C)CSC: C; 16.081